Electron affinities of radicals (computed, gas phase, 298.15 K, machine-learned potential, ±0.7 kcal/mol):

radical	anion	electron affinity (kcal/mol)
O=C([CH]F)n1cnnn1	O=C([CH-]F)n1cnnn1	67.9
O=C([CH]O)C1CNCN1	O=C([CH-]O)C1CNCN1	42.6
[O]CC(=O)C1CNCN1	O=C(C[O-])C1CNCN1	61.3
O=C(CO)[C]1CNCN1	O=C(CO)[C-]1CNCN1	33.6
O=C(CO)C1C[N]CN1	O=C(CO)C1C[N-]CN1	35.4
O=C(CO)C1CNC[N]1	O=C(CO)C1CNC[N-]1	40.9
O=C([CH]OC(F)(F)F)Nc1ccccn1	O=C([CH-]OC(F)(F)F)Nc1ccccn1	52.8
O=C(COC(F)(F)F)[N]c1ccccn1	O=C(COC(F)(F)F)[N-]c1ccccn1	76.5
O=C([CH]Oc1ocnc1[N+](=O)[O-])Nc1ccccc1	O=C([CH-]Oc1ocnc1[N+](=O)[O-])Nc1ccccc1	57.9
O=C(COc1ocnc1[N+](=O)[O-])[N]c1ccccc1	O=C(COc1ocnc1[N+](=O)[O-])[N-]c1ccccc1	80.0
O=C([CH]c1[nH]ncc1Cl)C1CCCC2CCCCCCC21	O=C([CH-]c1[nH]ncc1Cl)C1CCCC2CCCCCCC21	60.3
O=C(CC1=C(Cl)C=N[N]1)C1CCCC2CCCCCCC21	O=C(Cc1[n-]ncc1Cl)C1CCCC2CCCCCCC21	79.9
O=C(Cc1[nH]ncc1Cl)[C]1CCCC2CCCCCCC12	O=C(Cc1[nH]ncc1Cl)[C-]1CCCC2CCCCCCC12	56.0
O=C(Cc1cc(C=Cc2cnoc2)cnc1[N]O)C1CCCCO1	O=C(Cc1cc(C=Cc2cnoc2)cnc1[N-]O)C1CCCCO1	58.3
[O]Nc1ncc(C=Cc2cnoc2)cc1CC(=O)C1CCCCO1	O=C(Cc1cc(C=Cc2cnoc2)cnc1N[O-])C1CCCCO1	44.7
O=C([CH]c1cccc2c(Br)nnc(C=NO)c12)c1nnon1	O=C([CH-]c1cccc2c(Br)nnc(C=NO)c12)c1nnon1	79.2
[O]N=Cc1nnc(Br)c2cccc(CC(=O)c3nnon3)c12	O=C(Cc1cccc2c(Br)nnc(C=N[O-])c12)c1nnon1	71.0
O=C([CH]c1ccccc1)C1CC2OCNC2NCO1	O=C([CH-]c1ccccc1)C1CC2OCNC2NCO1	55.2
O=C(Cc1ccccc1)[C]1CC2OCNC2NCO1	O=C(Cc1ccccc1)[C-]1CC2OCNC2NCO1	43.2
O=C(Cc1ccccc1)C1CC2OC[N]C2NCO1	O=C(Cc1ccccc1)C1CC2OC[N-]C2NCO1	36.4
O=C(Cc1ccccc1)C1CC2OCNC2[N]CO1	O=C(Cc1ccccc1)C1CC2OCNC2[N-]CO1	46.6
O=C([CH]c1ccccc1)C1CCCCNC1	O=C([CH-]c1ccccc1)C1CCCCNC1	50.0
O=C(Cc1ccccc1)[C]1CCCCNC1	O=C(Cc1ccccc1)[C-]1CCCCNC1	42.5
O=C(Cc1ccccc1)C1CCCC[N]C1	O=C(Cc1ccccc1)C1CCCC[N-]C1	28.1
O=C([CH]c1ccccc1)c1ccc2[nH]ccc2n1	O=C([CH-]c1ccccc1)c1ccc2[nH]ccc2n1	47.8
O=C(Cc1ccccc1)c1ccc2c(n1)C=C[N]2	O=C(Cc1ccccc1)c1ccc2[n-]ccc2n1	74.9